## Computed heats of reaction (gas phase, 298.15 K, machine-learned potential, ±0.6 kcal/mol)

| reaction | ΔH (kcal/mol) | ΔG (kcal/mol) | log10 K |
| --- | --- | --- | --- |
| O=C(NCF)OCBr + water, O → NCF + O=C(O)OCBr | 5.0 | 3.9 | -2.9 |
| O=C(NCF)OCBr + hydrogen chloride, Cl → O=C(NCF)OCCl + hydrogen bromide, Br | 4.4 | 4.0 | -2.9 |
| O=C(NCF)OCBr + ammonia, N → NCOC(=O)NCF + hydrogen bromide, Br | -3.2 | -2.4 | 1.8 |
| O=C(NCF)OCBr + water, O → O=C(O)NCF + OCBr | 0.6 | -0.9 | 0.6 |
| O=C(NCF)OCBr + chlorine, ClCl → O=C(NC(F)Cl)OCBr + hydrogen chloride, Cl | -26.0 | -25.8 | 18.9 |
| O=C(NCF)OCBr + chlorine, ClCl → O=C(NCF)OC(Cl)Br + hydrogen chloride, Cl | -24.6 | -23.9 | 17.5 |
| C=C(C)CN=CB(O)O + hydrogen, [H][H] → CC(C)CN=CB(O)O | -29.6 | -20.7 | 15.2 |
| C=C(C)CN=CB(O)O + 1,3-butadiene, C=CC=C → CC1(CN=CB(O)O)CC=CCC1 | -39.9 | -24.2 | 17.7 |
| C=C(C)CN=CB(O)O + water, O → CC(C)(O)CN=CB(O)O | -15.1 | -3.3 | 2.4 |
| C=C(C)CN=CB(O)O + hydrogen, [H][H] → C=C(C)CNCB(O)O | -21.0 | -12.4 | 9.1 |
| C=C(C)CN=CB(O)O + hydrogen chloride, Cl → CC(CCl)CN=CB(O)O | -14.6 | -3.2 | 2.4 |
| C=C(C)CN=CB(O)O + chlorine, ClCl → C=C(CCl)CN=CB(O)O + hydrogen chloride, Cl | -27.7 | -26.6 | 19.5 |
| C=C(C)CN=CB(O)O + methane, C → propene, C=CC + CCN=CB(O)O | 5.0 | 2.9 | -2.1 |
| C=C(C)CN=CB(O)O + bromine, BrBr → CC(Br)(CBr)CN=CB(O)O | -30.4 | -18.0 | 13.2 |
| CCC(=O)N(C)COC + chlorine, ClCl → CCC(=O)N(C)C(Cl)OC + hydrogen chloride, Cl | -32.5 | -31.7 | 23.2 |
| CCC(=O)N(C)COC + chlorine, ClCl → CCC(=O)N(CCl)COC + hydrogen chloride, Cl | -29.9 | -29.0 | 21.3 |
| CCC(=O)N(C)COC + methane, C → ethane, CC + COCN(C)C(C)=O | 2.7 | 1.8 | -1.3 |
| CCC(=O)N(C)COC + water, O → propionic acid, CCC(=O)O + CNCOC | 4.5 | 3.0 | -2.2 |
| CC(C#N)CC#N + chlorine, ClCl → N#CCC(C#N)CCl + hydrogen chloride, Cl | -25.6 | -25.0 | 18.4 |
| CC(C#N)CC#N + methane, C → hydrogen cyanide, C#N + CCC(C)C#N | 6.9 | 6.6 | -4.8 |
| CC(C#N)CC#N + water, O → CC(CC#N)C(N)=O | -19.4 | -8.6 | 6.3 |
| CC(C#N)CC#N + chlorine, ClCl → CC(C#N)C(Cl)C#N + hydrogen chloride, Cl | -21.8 | -21.3 | 15.6 |
| CC(C#N)CC#N + water, O → CC(C#N)CC(N)=O | -19.4 | -8.5 | 6.2 |
| CC(C#N)CC#N + methane, C → acetonitrile, CC#N + CCCC#N | 0.1 | -1.1 | 0.8 |
| C1CNC2CCC2C1 + chlorine, ClCl → ClC1CC2CCCNC12 + hydrogen chloride, Cl | -31.4 | -31.0 | 22.7 |
| C1CNC2CCC2C1 + hydrogen, [H][H] → C1CCCNCCC1 | -22.8 | -15.1 | 11.1 |
| C1CNC2CCC2C1 + chlorine, ClCl → ClC1CNC2CCC2C1 + hydrogen chloride, Cl | -32.7 | -32.0 | 23.5 |
| C1CNC2CCC2C1 + hydrogen, [H][H] → CCC1CCCCN1 | -35.9 | -28.7 | 21.1 |
| C#CCC(=O)Br + chlorine, ClCl → C#CC(Cl)C(=O)Br + hydrogen chloride, Cl | -21.2 | -20.4 | 15.0 |
| C#CCC(=O)Br + methane, C → ethylacetylene, C#CCC + O=CBr | 7.7 | 6.0 | -4.4 |
| C#CCC(=O)Br + hydrogen chloride, Cl → C#CCC(=O)Cl + hydrogen bromide, Br | 1.0 | 1.0 | -0.7 |
| C#CCC(=O)Br + methane, C → propyne, C#CC + CC(=O)Br | -1.8 | -3.1 | 2.2 |
| C#CCC(=O)Br + hydrogen, [H][H] → C=CCC(=O)Br | -42.8 | -34.1 | 25.0 |
| CCC(=O)S + methane, C → ethane, CC + CC(=O)S | 3.0 | 1.8 | -1.3 |
| CCC(=O)S + chlorine, ClCl → CC(Cl)C(=O)S + hydrogen chloride, Cl | -26.3 | -25.4 | 18.6 |
| CCC(=O)S + chlorine, ClCl → O=C(S)CCCl + hydrogen chloride, Cl | -27.1 | -26.8 | 19.6 |
| 3-chloromethylpyridine, ClCc1cccnc1 + nitric acid, O[N+](=O)[O-] → O=[N+]([O-])c1ccncc1CCl + water, O | -25.2 | -23.5 | 17.2 |
| 3-chloromethylpyridine, ClCc1cccnc1 + nitric acid, O[N+](=O)[O-] → O=[N+]([O-])c1cncc(CCl)c1 + water, O | -27.6 | -26.1 | 19.2 |
| 3-chloromethylpyridine, ClCc1cccnc1 + methane, C → chloromethane, CCl + 3-methylpyridine, Cc1cccnc1 | 2.5 | 0.8 | -0.6 |
| 3-chloromethylpyridine, ClCc1cccnc1 + chlorine, ClCl → ClCc1cncc(Cl)c1 + hydrogen chloride, Cl | -28.2 | -27.6 | 20.3 |
| 3-chloromethylpyridine, ClCc1cccnc1 + water, O → 3-hydroxymethylpyridine, OCc1cccnc1 + hydrogen chloride, Cl | 5.5 | 6.0 | -4.4 |
| 3-chloromethylpyridine, ClCc1cccnc1 + chlorine, ClCl → ClCc1cnccc1Cl + hydrogen chloride, Cl | -29.2 | -28.4 | 20.8 |
| 3-chloromethylpyridine, ClCc1cccnc1 + chlorine, ClCl → ClC(Cl)c1cccnc1 + hydrogen chloride, Cl | -25.9 | -25.1 | 18.4 |